## Computed isomers of C10H14O2 (isolated molecules, 298.15 K, machine-learned potential, ±0.5 kcal/mol)

isomer,enthalpy above the lowest of these (kcal/mol)
CC(=O)O[C@@H]1CCC=C1C1CC1,0.0
CC(=O)CC1=C[C@@H](CC(C)=O)C1,12.1
COC(=O)[C@@H]1C[C@H]1/C=C/C1CC1,25.7
C=C[C@@H](C#CC)OC/C=C/CO,64.2